# Geometry (calculated, gas phase, Å, at the energy minimum)

41
C12H20N3O3PS2
H 3.37 2.00 -1.99
C -0.58 -0.14 1.80
H 4.92 1.20 -2.34
N -3.98 1.43 2.42
H -1.06 1.67 -0.78
H 2.12 0.48 -3.66
O -0.44 -1.50 -2.41
S 0.30 -2.20 -1.39
P 3.27 -0.44 -1.68
C -3.05 0.53 2.10
O 1.45 -2.97 -1.75
H -1.86 3.82 3.45
C 1.75 0.06 -0.72
S -3.63 -1.04 1.52
H 2.20 0.50 0.18
H 0.16 1.92 0.46
H 2.05 -1.30 -3.61
H 4.42 1.45 -0.67
H -1.10 -4.02 -1.29
H 0.35 0.25 2.24
C -0.82 -3.28 -0.54
H -1.36 -0.57 -0.13
C -1.67 0.81 2.24
C -2.20 2.87 3.05
H -0.30 -3.74 0.29
C -0.17 1.24 -0.32
H -4.30 3.34 3.12
H -4.88 -0.58 1.41
H 0.50 0.72 -2.16
O -0.82 -1.47 2.23
C -0.44 -0.17 0.29
N -1.27 1.98 2.73
C -3.55 2.60 2.88
N 0.90 1.09 -1.30
C 0.78 -1.00 -0.15
H -1.69 -2.74 -0.20
H -0.83 -1.50 3.19
C 4.06 1.22 -1.67
H 3.54 -0.49 -4.06
H 1.22 -1.58 0.66
C 2.67 -0.43 -3.42
SMILES: CP(C)[C@H]1NC[C@H]([C@H](O)c2nccnc2S)[C@H]1S(C)(=O)=O

41
C12H20N3O3PS2
C -3.30 -1.93 -1.83
C -2.27 -0.99 -1.61
C -1.07 -1.37 -0.77
H 3.31 -1.85 1.70
H 3.80 2.73 -0.81
H -4.46 -3.83 -1.43
C -0.98 0.89 0.52
H -3.42 1.48 -3.37
C -3.39 0.50 -2.91
C 2.49 -1.80 2.41
C 1.04 -0.40 0.46
H 1.83 3.74 1.76
C 1.21 0.90 1.31
H -1.73 1.44 -0.03
H -5.29 -0.16 -3.68
H -1.44 0.40 1.39
P 2.91 1.62 1.13
H 0.06 0.35 -1.26
H -1.44 -1.89 0.12
H 3.60 3.78 1.94
H 0.34 2.37 0.20
H 2.69 1.45 -1.29
N -4.37 -1.63 -2.55
S 0.96 -1.83 1.54
C 2.70 3.18 2.07
O -0.11 -1.65 2.48
N 0.08 1.78 0.99
S -3.18 -3.54 -1.14
H 2.61 2.95 3.13
O 0.98 -3.03 0.73
H 2.56 -0.91 3.03
H 1.89 -0.61 -0.19
H 0.21 -2.80 -0.97
N -2.32 0.21 -2.16
H 2.06 3.02 -0.74
C -4.41 -0.41 -3.09
H 2.47 -2.70 3.03
H 1.11 0.64 2.37
O -0.31 -2.25 -1.58
C 2.84 2.27 -0.59
C -0.26 -0.15 -0.35
SMILES: CP(C)[C@H]1NC[C@H]([C@H](O)c2nccnc2S)[C@@H]1S(C)(=O)=O

14
C4H5F2NO2
H -0.20 -1.17 -2.30
N -0.93 1.03 -0.75
H -0.12 -2.27 -0.92
C 0.58 -0.28 0.64
O -1.28 1.15 -1.91
F 0.30 0.74 2.72
O -1.11 1.87 0.13
C -0.58 -1.37 -1.30
H 1.05 -1.23 0.86
H 0.90 1.83 1.17
C 1.00 0.83 1.56
H -1.65 -1.51 -1.38
C -0.26 -0.23 -0.39
F 2.31 0.62 1.87
SMILES: C/C(=C/C(F)F)[N+](=O)[O-]